Bonds broken and formed, calculated (isolated molecules, 298.15 K, bond dissociation enthalpies in kJ/mol, ±2 kJ/mol)

CCC1CN(S(C)(=O)=O)CCO1 + CCl -> CS(C)(=O)=O + CCC1CN(Cl)CCO1; broken S-N in CCC1CN(S(C)(=O)=O)CCO1 301.2, C-Cl in CCl 349.7; formed S-C in CS(C)(=O)=O 302.3, N-Cl in CCC1CN(Cl)CCO1 244.7; ΔH 650.9 - 547.0 = 103.9 kJ/mol